Enthalpies of homolysis, calculated (gas phase, 298.15 K, some bonds left out, from a machine-learned potential, ±3 kJ/mol)

CC(=O)C1COC(C(=O)Nc2ccns2)NC1(Cl)C(C)(C)C

{"bond": "C-C", "radicals_formed": "[CH3] + CC(C)(C)C1(Cl)NC(C(=O)Nc2ccns2)OCC1[C]=O", "enthalpy_of_homolysis_kj_per_mol": 348}
{"bond": "C-C", "radicals_formed": "CC(=O)C1CO[CH]NC1(Cl)C(C)(C)C + O=[C]Nc1ccns1", "enthalpy_of_homolysis_kj_per_mol": 364}
{"bond": "C-N", "radicals_formed": "CC(=O)C1COC([C]=O)NC1(Cl)C(C)(C)C + [NH]c1ccns1", "enthalpy_of_homolysis_kj_per_mol": 366}
{"bond": "C-N", "radicals_formed": "CC(=O)C1COC(C([NH])=O)NC1(Cl)C(C)(C)C + [c]1ccns1", "enthalpy_of_homolysis_kj_per_mol": 494}
{"bond": "C-Cl", "radicals_formed": "CC(=O)C1COC(C(=O)Nc2ccns2)N[C]1C(C)(C)C + [Cl]", "enthalpy_of_homolysis_kj_per_mol": 328}
{"bond": "C-C", "radicals_formed": "CC(=O)C1COC(C(=O)Nc2ccns2)N[C]1Cl + C[C](C)C", "enthalpy_of_homolysis_kj_per_mol": 333}
{"bond": "C-C", "radicals_formed": "C[C](C)C1(Cl)NC(C(=O)Nc2ccns2)OCC1C(C)=O + [CH3]", "enthalpy_of_homolysis_kj_per_mol": 352}
{"bond": "C-H", "radicals_formed": "[CH2]C(=O)C1COC(C(=O)Nc2ccns2)NC1(Cl)C(C)(C)C + [H]", "enthalpy_of_homolysis_kj_per_mol": 398}
{"bond": "C-H", "radicals_formed": "CC(=O)C1[CH]OC(C(=O)Nc2ccns2)NC1(Cl)C(C)(C)C + [H]", "enthalpy_of_homolysis_kj_per_mol": 411}
{"bond": "N-H", "radicals_formed": "CC(=O)C1COC(C(=O)[N]c2ccns2)NC1(Cl)C(C)(C)C + [H]", "enthalpy_of_homolysis_kj_per_mol": 410}
{"bond": "C-H", "radicals_formed": "CC(=O)C1COC(C(=O)Nc2[c]cns2)NC1(Cl)C(C)(C)C + [H]", "enthalpy_of_homolysis_kj_per_mol": 489}
{"bond": "C-H", "radicals_formed": "CC(=O)C1COC(C(=O)Nc2c[c]ns2)NC1(Cl)C(C)(C)C + [H]", "enthalpy_of_homolysis_kj_per_mol": 462}
{"bond": "N-H", "radicals_formed": "CC(=O)C1COC(C(=O)Nc2ccns2)[N]C1(Cl)C(C)(C)C + [H]", "enthalpy_of_homolysis_kj_per_mol": 434}
{"bond": "C-H", "radicals_formed": "[CH2]C(C)(C)C1(Cl)NC(C(=O)Nc2ccns2)OCC1C(C)=O + [H]", "enthalpy_of_homolysis_kj_per_mol": 421}

CC(=O)C1COC(F)(C(=O)O)N1

{"bond": "C-C", "radicals_formed": "[CH3] + O=[C]C1COC(F)(C(=O)O)N1", "enthalpy_of_homolysis_kj_per_mol": 358}
{"bond": "C-C", "radicals_formed": "C[C]=O + O=C(O)C1(F)N[CH]CO1", "enthalpy_of_homolysis_kj_per_mol": 326}
{"bond": "C-F", "radicals_formed": "CC(=O)C1CO[C](C(=O)O)N1 + [F]", "enthalpy_of_homolysis_kj_per_mol": 437}
{"bond": "C-O", "radicals_formed": "CC(=O)C1COC(F)([C]=O)N1 + [OH]", "enthalpy_of_homolysis_kj_per_mol": 457}
{"bond": "C-H", "radicals_formed": "[CH2]C(=O)C1COC(F)(C(=O)O)N1 + [H]", "enthalpy_of_homolysis_kj_per_mol": 401}
{"bond": "C-H", "radicals_formed": "CC(=O)[C]1COC(F)(C(=O)O)N1 + [H]", "enthalpy_of_homolysis_kj_per_mol": 342}
{"bond": "C-H", "radicals_formed": "CC(=O)C1[CH]OC(F)(C(=O)O)N1 + [H]", "enthalpy_of_homolysis_kj_per_mol": 402}
{"bond": "O-H", "radicals_formed": "CC(=O)C1COC(F)(C([O])=O)N1 + [H]", "enthalpy_of_homolysis_kj_per_mol": 468}
{"bond": "N-H", "radicals_formed": "CC(=O)C1COC(F)(C(=O)O)[N]1 + [H]", "enthalpy_of_homolysis_kj_per_mol": 420}